Calculated tautomeric equilibria (gas phase, 298.15 K, ±0.3 to 0.9 kcal/mol)

tautomer A	tautomer B	ΔH (A to B) (kcal/mol)	ΔG (A to B) (kcal/mol)	B at equilibrium (%)
O=C(OC1(C(=O)OCBr)CCCCCC1)C1CNCCCO1	O=C(OCBr)C1(OC(O)=C2CNCCCO2)CCCCCC1	25.3	24.9	<1
O=CC1NCCS1	OC=C1NCCS1	7.6	7.1	<1
NC(=O)CS(=O)(=O)NCO	N=C(O)CS(=O)(=O)NCO	14.4	14.1	<1
NC(=O)CS(=O)(=O)NCO	NC(O)=CS(=O)(=O)NCO	14.1	14.2	<1
COc1nc(CO)n[nH]1	COc1n[nH]c(CO)n1	0.9	1.1	14
COc1nc(CO)n[nH]1	COc1nnc(CO)[nH]1	6.0	6.2	<1
N#CC1CC(=O)N(Cl)C1	N#CC1C=C(O)N(Cl)C1	20.7	20.8	<1
O=[N+]([O-])CC(CO)c1ccncc1	[O-][N+](O)=CC(CO)c1ccncc1	11.5	11.8	<1